Tautomers (computed, gas phase, 298.15 K, ±0.4 to 1 kcal/mol)

tautomer A,tautomer B,ΔH (A to B) (kcal/mol),ΔG (A to B) (kcal/mol),B at equilibrium (%)
CNC(=O)COS(C)(=O)=O,CNC(O)=COS(C)(=O)=O,22.7,23.8,<1
CNC(=O)COS(C)(=O)=O,CN=C(O)COS(C)(=O)=O,13.6,14.1,<1
CC(=O)NC1CC(=O)N(S(C)(=O)=O)C1,C=C(O)NC1CC(=O)N(S(C)(=O)=O)C1,24.5,25.4,<1
CC(=O)NC1CC(=O)N(S(C)(=O)=O)C1,CC(O)=NC1CC(=O)N(S(C)(=O)=O)C1,12.1,12.2,<1
CC(=O)NC1CC(=O)N(S(C)(=O)=O)C1,CC(=O)NC1C=C(O)N(S(C)(=O)=O)C1,16.9,17.7,<1
CC(=O)NC1CC(=O)N(S(C)(=O)=O)C1,CC(O)=NC1C=C(O)N(S(C)(=O)=O)C1,30.7,31.7,<1
FC(F)(F)CC=Cc1cccc(S)c1,FC(F)(F)CC=CC1=CC=CC(=S)C1,21.7,22.0,<1
CC(C)(C)c1cnc(O)c2c(F)c(C=NO)nc(OC(F)(F)F)c12,CC(C)(C)c1c[nH]c(=O)c2c(F)c(CN=O)nc(OC(F)(F)F)c12,11.9,11.6,<1
CC(C)(C)c1cnc(O)c2c(F)c(C=NO)nc(OC(F)(F)F)c12,CC(C)(C)c1c[nH]c(=O)c2c1=C(OC(F)(F)F)NC(=C=NO)C=2F,45.8,44.7,<1
CC(C)(C)c1cnc(O)c2c(F)c(C=NO)nc(OC(F)(F)F)c12,CC(C)(C)c1cnc(O)c2c(F)c(CN=O)nc(OC(F)(F)F)c12,14.7,14.6,<1
COc1nccc(O)n1,COc1nc(=O)cc[nH]1,5.5,5.0,<1
COc1nccc(O)n1,COc1nccc(=O)[nH]1,-1.7,-2.0,97
CSc1c[nH]c(S)n1,CSc1c[nH]c(=S)[nH]1,-6.1,-5.0,>99
CSc1c[nH]c(S)n1,CSc1cnc(S)[nH]1,1.8,2.2,3
COc1csc(N)n1,COc1csc(=N)[nH]1,9.3,9.0,<1
NCC(=O)NCC(N)=O,N=CC(O)NCC(=N)O,36.2,36.8,<1
NCC(=O)NCC(N)=O,N=C(O)CN=C(O)CN,24.7,24.8,<1
NCC(=O)NCC(N)=O,NC=C(O)NCC(N)=O,22.2,22.5,<1
NCC(=O)NCC(N)=O,N=C(O)CNC(=O)CN,11.5,12.0,<1